Bond dissociation enthalpy by substituent, computed (isolated molecules, 298.15 K, machine-learned potential, ±0.5 kcal/mol)

| substituent | molecule | product | bond dissociation enthalpy (kcal/mol) |
| --- | --- | --- | --- |
| phenyl | CC(=O)OC(CS(C)(=O)=O)c1ccccc1 | CC(=O)O[CH]c1ccccc1 + [CH2]S(C)(=O)=O | 80.3 |
| ethynyl | C#CC(CS(C)(=O)=O)OC(C)=O | C#C[CH]OC(C)=O + [CH2]S(C)(=O)=O | 80.6 |
| fluoromethyl | CC(=O)OC(CF)CS(C)(=O)=O | CC(=O)O[CH]CF + [CH2]S(C)(=O)=O | 91.2 |
| H | CC(=O)OCCS(C)(=O)=O | [CH2]OC(C)=O + [CH2]S(C)(=O)=O | 92.4 |
| cyanomethyl | CC(=O)OC(CC#N)CS(C)(=O)=O | CC(=O)O[CH]CC#N + [CH2]S(C)(=O)=O | 93.2 |
| methoxy | COC(CS(C)(=O)=O)OC(C)=O | CO[CH]OC(C)=O + [CH2]S(C)(=O)=O | 93.6 |
| acetoxy | CC(=O)OC(CS(C)(=O)=O)OC(C)=O | CC(=O)O[CH]OC(C)=O + [CH2]S(C)(=O)=O | 94.6 |

| substituent | molecule | product | bond dissociation enthalpy (kcal/mol) |
| --- | --- | --- | --- |
| silyl | COC(=O)OC[SiH3] | CO[C]=O + [O]C[SiH3] | 94.8 |
| fluoro | COC(=O)OCF | CO[C]=O + [O]CF | 97.2 |
| methylthio | COC(=O)OCSC | CO[C]=O + CSC[O] | 98.8 |
| carbamoyl | COC(=O)OCC(N)=O | CO[C]=O + NC(=O)C[O] | 100.7 |
| acetyl | COC(=O)OCC(C)=O | CO[C]=O + CC(=O)C[O] | 101.2 |
| trifluoromethyl | COC(=O)OCC(F)(F)F | CO[C]=O + [O]CC(F)(F)F | 101.7 |
| mercapto | COC(=O)OCS | CO[C]=O + [O]CS | 101.7 |
| hydroxy | COC(=O)OCO | CO[C]=O + [O]CO | 101.8 |
| tert-butyl | COC(=O)OCC(C)(C)C | CO[C]=O + CC(C)(C)C[O] | 102.0 |
| ethynyl | C#CCOC(=O)OC | C#CC[O] + CO[C]=O | 102.0 |
| amino | COC(=O)OCN | CO[C]=O + NC[O] | 102.0 |
| cyano | COC(=O)OCC#N | CO[C]=O + N#CC[O] | 102.2 |
| 4-nitrophenyl | COC(=O)OCc1ccc([N+](=O)[O-])cc1 | CO[C]=O + [O]Cc1ccc([N+](=O)[O-])cc1 | 102.2 |
| hydroxymethyl | COC(=O)OCCO | CO[C]=O + [O]CCO | 102.3 |
| methyl | CCOC(=O)OC | CC[O] + CO[C]=O | 102.7 |
| fluoromethyl | COC(=O)OCCF | CO[C]=O + [O]CCF | 102.7 |
| benzyl | COC(=O)OCCc1ccccc1 | CO[C]=O + [O]CCc1ccccc1 | 102.7 |
| 2-oxopropyl | COC(=O)OCCC(C)=O | CO[C]=O + CC(=O)CC[O] | 102.8 |
| acetamido | COC(=O)OCNC(C)=O | CO[C]=O + CC(=O)NC[O] | 103.3 |
| 2-hydroxyethyl | COC(=O)OCCCO | CO[C]=O + [O]CCCO | 104.8 |

| substituent | molecule | product | bond dissociation enthalpy (kcal/mol) |
| --- | --- | --- | --- |
| amino | NCC(=O)CN | N[CH]C(=O)CN + [H] | 76.6 |
| vinyl | C=CCC(=O)CN | C=C[CH]C(=O)CN + [H] | 80.5 |
| hydroxy | NCC(=O)CO | NCC(=O)[CH]O + [H] | 81.3 |
| acetamido | CC(=O)NCC(=O)CN | CC(=O)N[CH]C(=O)CN + [H] | 81.5 |
| mercapto | NCC(=O)CS | NCC(=O)[CH]S + [H] | 81.8 |
| propynyl | CC#CCC(=O)CN | CC#C[CH]C(=O)CN + [H] | 82.6 |
| phenyl | NCC(=O)Cc1ccccc1 | NCC(=O)[CH]c1ccccc1 + [H] | 83.8 |
| cyclopropyl | NCC(=O)CC1CC1 | NCC(=O)[CH]C1CC1 + [H] | 87.7 |
| chloro | NCC(=O)CCl | NCC(=O)[CH]Cl + [H] | 89.6 |
| acetoxy | CC(=O)OCC(=O)CN | CC(=O)O[CH]C(=O)CN + [H] | 89.7 |
| bromo | NCC(=O)CBr | NCC(=O)[CH]Br + [H] | 90.9 |
| methyl | CCC(=O)CN | C[CH]C(=O)CN + [H] | 91.4 |
| carboxy | NCC(=O)CC(=O)O | NCC(=O)[CH]C(=O)O + [H] | 92.2 |
| isopropyl | CC(C)CC(=O)CN | CC(C)[CH]C(=O)CN + [H] | 92.3 |
| benzyl | NCC(=O)CCc1ccccc1 | NCC(=O)[CH]Cc1ccccc1 + [H] | 92.3 |
| tert-butyl | CC(C)(C)CC(=O)CN | CC(C)(C)[CH]C(=O)CN + [H] | 92.5 |
| methoxycarbonyl | COC(=O)CC(=O)CN | COC(=O)[CH]C(=O)CN + [H] | 92.7 |
| acetyl | CC(=O)CC(=O)CN | CC(=O)[CH]C(=O)CN + [H] | 92.7 |
| nitro | NCC(=O)C[N+](=O)[O-] | NCC(=O)[CH][N+](=O)[O-] + [H] | 95.9 |
| H | CC(=O)CN | [CH2]C(=O)CN + [H] | 96.5 |